**Enthalpies of homolysis of C=Cc1cccc(C#CC)c1, calculated (isolated molecules, 298.15 K, ±0.5 kcal/mol)**

bond	radicals formed	enthalpy of homolysis (kcal/mol)
C-C	[CH]=C + CC#Cc1c[c]ccc1	115.8
C-C	C=Cc1c[c]ccc1 + [C]#CC	139.4
C-C	[C]#Cc1cccc(C=C)c1 + [CH3]	123.4
C-H	[CH]=Cc1cccc(C#CC)c1 + [H]	111.0
C-H	C=[C]c1cccc(C#CC)c1 + [H]	103.5
C-H	C=Cc1[c]ccc(C#CC)c1 + [H]	112.4
C-H	C=Cc1c[c]cc(C#CC)c1 + [H]	112.7
C-H	C=Cc1cc[c]c(C#CC)c1 + [H]	114.1
C-H	[CH2]C#Cc1cccc(C=C)c1 + [H]	88.3
C-H	C=Cc1[c]c(C#CC)ccc1 + [H]	113.3